Conformers of c1c[nH]c(/N=N/[C@@H]2CO[C@@H]3NCCC[C@@]34NCC[C@@H]24)n1 (computed, gas phase, atoms numbered as in the SMILES, hydrogens last, ±0.4 kJ/mol):

{"conformer": "1", "shape": "N3-C4-N5-N6 -1°; N5-N6-C7-C8 -124°", "relative_energy_kj_per_mol": 0.00}
{"conformer": "2", "shape": "N3-C4-N5-N6 -1°; N5-N6-C7-C8 69°", "relative_energy_kj_per_mol": 8.47}
{"conformer": "3", "shape": "N3-C4-N5-N6 180°; N5-N6-C7-C8 -122°", "relative_energy_kj_per_mol": 10.96}